A distorted molecule: computed positions (Å), relaxed positions (Å), forces (eV/Å, ±0.009) and work on the way back, half of force times distance (eV); atoms in the order of the SMILES, hydrogens last

COc1ccc(CC(=O)OCN(C)C)cc1

{"atoms": ["C", "O", "C", "C", "C", "C", "C", "C", "O", "O", "C", "N", "C", "C", "C", "C", "H", "H", "H", "H", "H", "H", "H", "H", "H", "H", "H", "H", "H", "H", "H", "H", "H"],
 "positions": [[-2.147, -0.21, -3.967], [-0.79, -0.459, -3.761], [-0.264, 0.165, -2.69], [-0.964, 1.058, -1.78], [-0.302, 1.596, -0.716], [1.03, 1.449, -0.561], [1.799, 1.905, 0.687], [1.79, 0.771, 1.727], [2.826, 0.138, 1.967], [0.631, 0.707, 2.419], [0.421, -0.502, 3.31], [-0.243, -1.468, 2.649], [0.348, -2.044, 1.486], [-1.62, -1.005, 2.266], [1.789, 0.522, -1.372], [1.089, -0.05, -2.399], [-2.34, 0.907, -4.308], [-2.87, -0.506, -3.293], [-2.509, -0.697, -4.886], [-2.031, 1.344, -2.051], [-0.827, 2.291, -0.093], [1.26, 2.811, 1.069], [2.738, 2.185, 0.453], [1.446, -0.795, 3.478], [-0.018, -0.086, 4.126], [0.395, -1.351, 0.681], [-0.16, -2.982, 1.198], [1.418, -2.405, 1.773], [-2.201, -1.911, 2.034], [-1.598, -0.272, 1.543], [-2.163, -0.523, 3.145], [2.769, 0.263, -1.208], [1.56, -0.724, -3.102]],
 "relaxed_positions": [[-2.192, -0.164, -4.031], [-0.83, -0.434, -3.764], [-0.281, 0.186, -2.685], [-0.971, 1.045, -1.835], [-0.303, 1.621, -0.754], [1.039, 1.36, -0.51], [1.738, 1.926, 0.703], [1.815, 0.845, 1.754], [2.774, 0.136, 1.933], [0.651, 0.743, 2.415], [0.474, -0.436, 3.269], [-0.287, -1.454, 2.65], [0.376, -2.071, 1.511], [-1.642, -1.044, 2.319], [1.716, 0.496, -1.375], [1.069, -0.086, -2.45], [-2.35, 0.898, -4.227], [-2.827, -0.479, -3.202], [-2.442, -0.736, -4.917], [-2.012, 1.274, -1.996], [-0.847, 2.279, -0.089], [1.185, 2.777, 1.093], [2.754, 2.228, 0.461], [1.46, -0.805, 3.533], [-0.054, -0.054, 4.138], [0.417, -1.407, 0.638], [-0.171, -2.969, 1.228], [1.392, -2.347, 1.784], [-2.217, -1.92, 2.026], [-1.672, -0.318, 1.498], [-2.113, -0.6, 3.196], [2.758, 0.269, -1.192], [1.587, -0.755, -3.122]],
 "forces": [[-0.443, 2.859, -4.315], [-0.442, -0.258, 0.261], [-0.197, 2.058, 2.751], [-1.665, -1.679, -3.44], [-0.617, 1.252, -0.111], [3.963, -2.097, 1.139], [-4.859, -0.103, 0.728], [1.871, 0.684, 0.907], [-2.184, 0.512, -0.42], [0.489, 0.171, -0.755], [3.879, 0.594, -2.427], [-3.888, -0.613, -0.338], [2.723, -2.238, 1.123], [-0.538, -1.828, 3.583], [-4.142, 1.824, 0.017], [-0.085, -1.222, -1.687], [0.484, -1.797, 1.238], [-0.76, -0.482, 2.388], [0.899, -0.366, 0.143], [1.516, -0.463, 0.792], [-0.211, 0.134, 0.414], [0.465, -0.837, 0.119], [3.206, 0.559, -0.645], [0.215, -0.307, 0.556], [-1.578, 0.804, 2.206], [0.122, 0.477, -0.992], [-0.124, 0.698, 0.059], [-1.63, 0.861, -0.661], [0.153, 0.572, -0.402], [0.076, 1.278, -2.087], [0.924, -0.694, -0.773], [2.068, -0.227, 0.516], [0.312, -0.123, 0.112]],
 "work": [[0.214], [0.005], [0.03], [0.111], [0.018], [0.14], [0.153], [0.061], [0.063], [0.009], [0.172], [0.081], [0.082], [0.137], [0.127], [0.066], [0.056], [0.086], [0.035], [0.052], [0.002], [-0.002], [0.035], [0.018], [0.055], [0.009], [0.006], [0.043], [-0.002], [0.015], [0.03], [-0.008], [0.005]]}

Sum of the work: 1.906 eV. Energy above the relaxed shape: 1.913 eV